Geometry, calculated (isolated molecules, Å, at the energy minimum)

**NC[C@@H]1C[C@@H]2CCC[C@@]2(C(F)(F)F)CN1, C10H17F3N2**

32
C10H17F3N2
H -2.1127 -0.5786 -2.5989
H 0.4288 -0.4530 -3.8338
H 1.9003 0.8230 -2.4901
H -2.1554 -1.4057 0.4250
C 1.1764 0.6901 0.4624
H -0.7991 -1.7028 -2.2969
H 1.4329 -1.2489 1.3249
H 1.8543 -1.5578 3.8731
H 2.2608 0.8099 0.3967
H 1.0788 -0.8236 -0.9892
H 0.7549 1.6634 0.7187
N 1.1432 -0.8496 4.0025
C -1.8026 1.0394 -0.6160
C -0.1104 0.1929 -3.1433
F -1.6009 1.7010 0.5370
N -0.5536 -0.7595 1.5848
H 0.2540 -1.3270 3.9186
H 2.2604 0.5261 2.9128
H 0.6257 1.9616 -2.0798
F -3.0833 0.6323 -0.5906
H -1.1074 0.0031 1.9542
F -1.7212 1.9575 -1.5898
H 0.5965 0.9880 3.1972
C -1.0991 -1.1739 0.2970
C 0.8625 0.9029 -2.1696
C -0.8727 -0.1501 -0.8278
C 1.2403 0.1411 2.9396
H -0.6591 0.9167 -3.7404
H -0.5952 -2.0951 -0.0066
C 0.8505 -0.3459 1.5500
C 0.6308 0.1714 -0.8536
C -1.0785 -0.6490 -2.2679

Rotational constants (GHz): 1.019, 0.447, 0.392

**NC[C@@H]1C[C@@H]2CCC[C@]2(C(F)(F)F)CN1, C10H17F3N2**

32
C10H17F3N2
C -1.9601 -1.1125 1.5255
C 0.5569 -0.8495 -1.3224
H 2.4922 1.2138 1.6414
H -0.1974 2.2016 0.9239
H 4.3851 2.2159 0.0710
F -1.4814 -2.3890 -2.2940
C -0.9345 -1.7578 0.5671
H 2.4697 -0.3589 -0.9182
H 0.0497 -1.8176 1.0282
H -3.2598 0.2696 0.4549
C 1.3181 1.0966 -0.1390
C -0.8201 -0.8207 -0.6474
C 0.0341 1.1663 0.6630
H -2.3221 1.0513 1.7161
H 0.8186 -1.8787 -1.5642
F -1.9581 -0.3262 -2.6823
C -2.2896 0.2811 0.9452
H 0.4937 -0.2885 -2.2659
C -1.1720 0.5660 -0.0639
H 0.1977 0.6247 1.5995
H -1.2177 -2.7656 0.2666
N 1.5773 -0.3038 -0.4421
H -2.8608 -1.7171 1.6050
H -1.4864 1.2495 -0.8543
C 2.4900 1.6640 0.6440
H -1.5409 -1.0312 2.5272
H 2.3350 2.7359 0.7680
H 1.2072 1.6834 -1.0663
N 3.7523 1.4423 -0.0674
F -3.0638 -1.4310 -1.2046
C -1.8337 -1.2352 -1.7033
H 4.2206 0.6215 0.2889

Rotational constants (GHz): 1.069, 0.410, 0.355

**NC[C@@H]1C[C@H]2CCC[C@@]2(C(F)(F)F)CN1, C10H17F3N2**

32
C10H17F3N2
H 0.7688 -1.0993 -1.8390
F -0.2364 1.5828 -2.2790
C 1.9885 1.8010 1.5491
H -2.6891 -1.3740 -0.2100
H -0.7885 -3.1320 -1.7534
C -0.9807 -0.2415 -0.9244
N 1.4678 2.4724 2.7407
N -0.2396 1.5097 0.6577
H 2.3655 -0.5332 0.0770
H 2.9425 1.2890 1.7162
H -1.5706 -3.4817 -0.2180
H -1.4816 -0.1370 1.1428
F -2.3458 1.1504 -2.2701
C -1.1266 0.5938 -2.1815
C -1.9407 -1.4613 -0.9974
H 1.0469 -2.8492 -0.1836
H 0.0090 -2.0016 0.9596
H 0.7689 0.0720 1.8392
C 0.9715 0.8018 1.0325
C -1.3028 0.5843 0.3301
H -2.2330 1.1306 0.1743
H -0.5085 2.1165 1.4221
C 0.4416 -0.8510 -0.8257
C 0.1945 -2.1753 -0.1028
H 2.0015 3.3053 2.9440
C 1.4892 0.0629 -0.1905
C -1.0616 -2.7061 -0.7871
H 1.8078 0.8119 -0.9175
H -2.4769 -1.5024 -1.9421
H 2.1415 2.5536 0.7751
F -0.9734 -0.1614 -3.2870
H 1.5503 1.8691 3.5485

Rotational constants (GHz): 0.918, 0.462, 0.382

**NC[C@@H]1C[C@H]2CCC[C@]2(C(F)(F)F)CN1, C10H17F3N2**

32
C10H17F3N2
H -1.3594 1.1922 -2.1630
C 2.0665 -0.1032 2.1565
C 2.1538 0.0607 -1.0072
C -1.4639 -0.5339 -1.1284
N -3.5612 0.7135 -1.1847
C -2.6924 -0.0914 -0.3270
F 1.7661 -0.8010 -1.9459
C 1.7733 1.0955 1.2113
H 1.0819 1.7938 1.6836
H 1.7415 0.1306 3.1691
H 0.0806 -2.0386 -0.9939
F 2.6500 1.1348 -1.6441
H -3.1843 -0.9807 0.0842
C 1.0692 0.4902 -0.0148
H -4.0240 0.1233 -1.8640
H 0.5209 2.2033 -1.2435
H -0.4179 -0.1119 1.2962
H 2.6711 1.6522 0.9503
H -1.8409 -1.0941 -1.9900
C -0.5531 -1.4676 -0.3191
H -0.5787 1.8195 0.0813
H 3.1316 -0.3148 2.1990
H -4.2884 1.1611 -0.6454
H -2.3940 0.5308 0.5177
C 0.2842 -0.6528 0.6478
F 3.2043 -0.5161 -0.3885
H 1.9363 -1.9934 1.0559
H 0.7783 -1.8807 2.3753
C 0.0451 1.3809 -0.7119
C 1.2788 -1.3112 1.5934
H -1.1711 -2.1803 0.2319
N -0.7044 0.5891 -1.6820

Rotational constants (GHz): 0.996, 0.472, 0.409

**C[C@@H](C=O)CCS(C)(=O)=O, C6H12O3S**

22
C6H12O3S
O 0.4639 0.1961 2.5554
H -2.1685 -1.0015 -1.9660
H 0.1399 1.8153 0.3688
H 2.1651 0.4304 0.2903
O -0.4144 -1.7147 1.2394
H -1.6592 0.1100 0.1394
H 0.6458 1.5133 -1.2896
S 0.6616 -0.8152 1.5555
H 2.9043 -1.1454 2.2209
H -2.1550 2.4672 -0.4376
C -1.1885 0.5563 -0.7389
H 1.7555 -2.3108 2.9334
O -0.2464 -0.7873 -2.5021
C 1.2007 -0.0230 0.0606
C -2.0686 1.7139 -1.2185
H 2.2688 -2.5101 1.2367
H -3.0725 1.3714 -1.4687
C 0.2146 1.0475 -0.4019
C 2.0551 -1.7934 2.0248
H 1.3307 -0.8016 -0.6883
C -1.1958 -0.5012 -1.8106
H -1.6371 2.1829 -2.1030

Rotational constants (GHz): 2.053, 0.732, 0.658

**C[Si](C)(C)CO[SiH2]OC(F)(F)F, C5H13F3O2Si2**

25
C5H13F3O2Si2
O -0.7096 0.8711 1.0289
H -0.5890 -1.6290 -2.4805
C -1.4739 -2.3444 0.5776
H -2.3056 -1.6445 0.6634
C 0.4304 -0.0202 1.0362
O 0.4337 3.2633 0.4655
C -0.2863 -0.8265 -1.8062
Si 0.0369 -1.4841 -0.0941
H 0.6216 -0.3431 2.0638
H 2.4067 -2.1299 -0.4615
H -1.9531 2.9855 1.3637
H 0.6024 -0.3525 -2.2237
F -0.8321 3.1780 -1.3535
Si -0.6077 2.4219 1.4659
F 0.9106 4.4417 -1.3044
H 0.0231 2.6152 2.7757
H 1.3304 -3.5024 -0.7011
H 1.7330 -2.9795 0.9308
H -1.7843 -3.1579 -0.0797
H -1.2847 -2.7666 1.5653
F 1.1344 2.3072 -1.3922
C 1.5143 -2.6261 -0.0779
H -1.0834 -0.0826 -1.7879
H 1.3237 0.5081 0.6878
C 0.4086 3.2974 -0.8618

Rotational constants (GHz): 1.181, 0.385, 0.341